Computed enthalpies of isomers (gas phase, 298.15 K)

C12H23N3O2S (±0.3 kcal/mol):

isomer	enthalpy above the lowest of these (kcal/mol)
CN(C)[C@H]1CCC[C@H](O[C@@H]2C[C@H]3CNO[C@H]3S2)N1	0.0
CN(C)[C@H]1CCC[C@@H](O[C@H]2C[C@@H]3CNO[C@@H]3S2)N1	2.1
CN(C)[C@H]1CCC[C@@H](O[C@H]2C[C@@H]3CNO[C@H]3S2)N1	18.0
CN(C)[C@H]1CCC[C@H](O[C@H]2C[C@@H]3CNO[C@H]3S2)N1	20.3

C11H20N2O3 (±0.7 kcal/mol):

isomer	enthalpy above the lowest of these (kcal/mol)
CC(=O)N[C@H]1C[C@@H](CN)CC[C@@H]1OC(C)=O	0.0
CC(=O)O[C@H]1CC[C@H](N(C)C)C[C@H]1C(N)=O	10.6
CC(=O)N[C@H]1CC[C@H]([N+](=O)[O-])C[C@@H]1C(C)C	64.9

C17H25N3OS3 (±0.3 kcal/mol):

isomer	enthalpy above the lowest of these (kcal/mol)
OCC[C@H]1[C@H]2CSCC[C@]23C[C@@H](CSc2nccnn2)CC[C@]13S	0.0
OCC[C@H]1[C@H]2CSCC[C@@]23C[C@@H](CSc2nccnn2)CC[C@@]13S	4.2
OCC[C@H]1[C@H]2CSCC[C@@]23C[C@H](CSc2nccnn2)CC[C@@]13S	9.3
OCC[C@H]1[C@H]2CSCC[C@@]23C[C@@H](CSc2nccnn2)CC[C@]13S	42.1